**Computed isomers (isolated molecules, 298.15 K)**

C17H19NO2 (±4 kJ/mol)

isomer: enthalpy above the lowest of these (kJ/mol)
- C[C@@H](c1ccc2cc(C(=O)O)ncc2c1)C1CCCC1: 0
- CC(=O)N[C@@H]1CCC[C@@H]1Oc1ccc2ccccc2c1: 38
- COC(=O)c1c(CN)cccc1CCc1ccccc1: 82
- CO[C@@H]1CC[C@H](C(=O)Cc2cc3ccccc3cn2)C1: 126
- COc1ccc(CC(=O)c2ccccc2)c(N(C)C)c1: 181
- C#C[C@@H]1C[C@@H](C=O)[C@H]1N(C)c1cccc2c1COCC2: 431

C4H6ClNO3 (±1.7 kJ/mol)

- O=C(O)CC(=O)NCCl: 0
- O=C(O)CC/C(Cl)=N/O: 184
- O=C(O)C/C(CCl)=N\O: 189
- COC(=O)C/C(Cl)=N/O: 238
- O=[N+]([O-])/C=C(\O)CCCl: 368
- O=[N+]([O-])CO/C=C/CCl: 459

C15H12ClF (±3 kJ/mol)

- C/C(=C/c1ccc(Cl)cc1)c1ccc(F)cc1: 0
- Fc1ccc([C@@H]2C[C@H]2c2ccc(Cl)cc2)cc1: 43

C5H5N3O (±0.8 kJ/mol)

- O/N=C/c1cncnc1: 0
- O/N=C\c1cncnc1: 6

C12H14O2 (±1 kJ/mol)

- C=COC/C=C/c1ccc(OC)cc1: 0
- C=COC/C=C\c1ccc(OC)cc1: 6

C10H13FS (±0.9 kJ/mol)

- F[C@H]1CC[C@H](c2cccs2)CC1: 0
- F[C@H]1CC[C@@H](c2cccs2)CC1: 0

C7H10O5S (±1 kJ/mol)

- CC(=O)/C=C/C(=O)OCS(C)(=O)=O: 0
- CC(=O)/C=C\C(=O)OCS(C)(=O)=O: 8

C10H8N2O3S (±3 kJ/mol)

- COC(=O)Oc1c(S)ccc2nnccc12: 0
- O=S(=O)(c1cccnc1)[C@@H]1Cc2ocnc21: 221